**Conformers, computed (gas phase, atoms numbered as in the SMILES, hydrogens last, machine-learned potential, ±0.4 kJ/mol)**

CO[C@@H](CN[C@@]1(S)C[C@](C)(CN)CN1)c1cnon1:

| conformer | shape | relative energy (kJ/mol) |
| --- | --- | --- |
| 1 | C1-O2-C3-C4 167°; O2-C3-C4-N5 56°; C3-C4-N5-C6 -179°; C4-N5-C6-S7 -72°; N5-C6-S7-H27 154° | 0.00 |
| 2 | C1-O2-C3-C4 166°; O2-C3-C4-N5 177°; C3-C4-N5-C6 113°; C4-N5-C6-S7 -69°; N5-C6-S7-H27 165° | 13.38 |
| 3 | C1-O2-C3-C4 166°; O2-C3-C4-N5 -61°; C3-C4-N5-C6 -177°; C4-N5-C6-S7 -46°; N5-C6-S7-H27 -50° | 14.77 |
| 4 | C1-O2-C3-C4 169°; O2-C3-C4-N5 56°; C3-C4-N5-C6 171°; C4-N5-C6-S7 -78°; N5-C6-S7-H27 174° | 18.69 |
| 5 | C1-O2-C3-C4 169°; O2-C3-C4-N5 176°; C3-C4-N5-C6 149°; C4-N5-C6-S7 68°; N5-C6-S7-H27 -54° | 25.23 |

CO[C@@H](CNCc1nnns1)C(C)=O:

| conformer | shape | relative energy (kJ/mol) |
| --- | --- | --- |
| 1 | C1-O2-C3-C4 82°; O2-C3-C4-N5 -165°; C3-C4-N5-C6 172°; C4-N5-C6-C7 -80°; N5-C6-C7-N8 156°; hydrogen bond N5-H···O14 2.21 Å | 0.00 |
| 2 | C1-O2-C3-C4 71°; O2-C3-C4-N5 55°; C3-C4-N5-C6 -177°; C4-N5-C6-C7 66°; N5-C6-C7-N8 23° | 0.07 |
| 3 | C1-O2-C3-C4 159°; O2-C3-C4-N5 -58°; C3-C4-N5-C6 -81°; C4-N5-C6-C7 70°; N5-C6-C7-N8 55° | 6.13 |
| 4 | C1-O2-C3-C4 169°; O2-C3-C4-N5 164°; C3-C4-N5-C6 64°; C4-N5-C6-C7 58°; N5-C6-C7-N8 38° | 7.35 |
| 5 | C1-O2-C3-C4 170°; O2-C3-C4-N5 -50°; C3-C4-N5-C6 -79°; C4-N5-C6-C7 65°; N5-C6-C7-N8 -108° | 9.82 |